# Conformers, computed (gas phase, atoms numbered as in the SMILES, hydrogens last, ±0.1 kcal/mol)

## C[Si@](CO)(CC(=O)O)[C@]1(CCO)[C@@H]2CCCN[C@H]21

| conformer | shape | relative energy (kcal/mol) |
| --- | --- | --- |
| 1 | C1-Si2-C3-O4 82°; Si2-C3-O4-H24 70°; C1-Si2-C5-C6 -71°; Si2-C5-C6-O7 -95°; C5-C6-O8-H27 -178°; hydrogen bond O4-H···O12 1.93 Å; hydrogen bond O12-H···N17 2.20 Å | 0.00 |
| 2 | C1-Si2-C3-O4 -56°; Si2-C3-O4-H24 67°; C1-Si2-C5-C6 -49°; Si2-C5-C6-O7 -95°; C5-C6-O8-H27 -179°; hydrogen bond O12-H···N17 1.89 Å | 4.00 |
| 3 | C1-Si2-C3-O4 -163°; Si2-C3-O4-H24 75°; C1-Si2-C5-C6 71°; Si2-C5-C6-O7 78°; C5-C6-O8-H27 178°; hydrogen bond O4-H···O7 2.03 Å | 4.90 |
| 4 | C1-Si2-C3-O4 -172°; Si2-C3-O4-H24 67°; C1-Si2-C5-C6 -44°; Si2-C5-C6-O7 -91°; C5-C6-O8-H27 -178°; hydrogen bond O12-H···N17 1.84 Å | 5.41 |
| 5 | C1-Si2-C3-O4 -56°; Si2-C3-O4-H24 180°; C1-Si2-C5-C6 -52°; Si2-C5-C6-O7 -100°; C5-C6-O8-H27 -179° | 5.81 |

## C[Si@](CO)(CC(=O)O)[C@@]1(CCO)[C@H]2CCCN[C@H]21

| conformer | shape | relative energy (kcal/mol) |
| --- | --- | --- |
| 1 | C1-Si2-C3-O4 70°; Si2-C3-O4-H24 60°; C1-Si2-C5-C6 7°; Si2-C5-C6-O7 -94°; C5-C6-O8-H27 -177°; hydrogen bond O4-H···N17 1.87 Å | 0.00 |
| 2 | C1-Si2-C3-O4 -84°; Si2-C3-O4-H24 -73°; C1-Si2-C5-C6 173°; Si2-C5-C6-O7 -41°; C5-C6-O8-H27 176°; hydrogen bond O4-H···O7 2.04 Å | 0.87 |
| 3 | C1-Si2-C3-O4 68°; Si2-C3-O4-H24 63°; C1-Si2-C5-C6 70°; Si2-C5-C6-O7 -77°; C5-C6-O8-H27 -177°; hydrogen bond O4-H···N17 1.87 Å | 1.55 |
| 4 | C1-Si2-C3-O4 -61°; Si2-C3-O4-H24 -83°; C1-Si2-C5-C6 154°; Si2-C5-C6-O7 -88°; C5-C6-O8-H27 -178°; hydrogen bond O4-H···O7 2.05 Å | 2.74 |
| 5 | C1-Si2-C3-O4 -53°; Si2-C3-O4-H24 -54°; C1-Si2-C5-C6 25°; Si2-C5-C6-O7 92°; C5-C6-O8-H27 6°; hydrogen bond O4-H···O7 2.19 Å; hydrogen bond O8-H···O12 1.98 Å | 2.91 |

## C[Si@](CO)(CC(=O)O)[C@@]1(CCO)[C@H]2CCCN[C@@H]21

| conformer | shape | relative energy (kcal/mol) |
| --- | --- | --- |
| 1 | C1-Si2-C3-O4 -83°; Si2-C3-O4-H24 175°; C1-Si2-C5-C6 173°; Si2-C5-C6-O7 110°; C5-C6-O8-H27 4°; hydrogen bond O8-H···O4 1.79 Å; hydrogen bond O12-H···N17 2.14 Å | 0.00 |
| 2 | C1-Si2-C3-O4 179°; Si2-C3-O4-H24 64°; C1-Si2-C5-C6 172°; Si2-C5-C6-O7 -58°; C5-C6-O8-H27 180°; hydrogen bond O4-H···O7 1.95 Å; hydrogen bond O12-H···N17 1.85 Å | 0.80 |
| 3 | C1-Si2-C3-O4 -150°; Si2-C3-O4-H24 -175°; C1-Si2-C5-C6 -151°; Si2-C5-C6-O7 106°; C5-C6-O8-H27 5°; hydrogen bond O8-H···O4 1.85 Å; hydrogen bond O12-H···N17 1.86 Å | 1.79 |
| 4 | C1-Si2-C3-O4 175°; Si2-C3-O4-H24 172°; C1-Si2-C5-C6 36°; Si2-C5-C6-O7 -97°; C5-C6-O8-H27 -179°; hydrogen bond O12-H···O4 1.99 Å | 2.32 |
| 5 | C1-Si2-C3-O4 -43°; Si2-C3-O4-H24 -169°; C1-Si2-C5-C6 68°; Si2-C5-C6-O7 -84°; C5-C6-O8-H27 -176°; hydrogen bond O12-H···N17 1.86 Å | 2.64 |

## C[Si@](CO)(CC(F)(F)F)[C@H]1CCCCC[C@H]2O[C@H]21

| conformer | shape | relative energy (kcal/mol) |
| --- | --- | --- |
| 1 | C1-Si2-C3-O4 53°; Si2-C3-O4-H24 -179°; C1-Si2-C5-C6 170°; Si2-C5-C6-F7 -64°; C1-Si2-C10-C11 -50° | 0.00 |
| 2 | C1-Si2-C3-O4 69°; Si2-C3-O4-H24 -178°; C1-Si2-C5-C6 64°; Si2-C5-C6-F7 179°; C1-Si2-C10-C11 65° | 0.02 |
| 3 | C1-Si2-C3-O4 -42°; Si2-C3-O4-H24 -72°; C1-Si2-C5-C6 65°; Si2-C5-C6-F7 -58°; C1-Si2-C10-C11 65° | 1.34 |
| 4 | C1-Si2-C3-O4 -53°; Si2-C3-O4-H24 72°; C1-Si2-C5-C6 -164°; Si2-C5-C6-F7 66°; C1-Si2-C10-C11 -164° | 2.18 |
| 5 | C1-Si2-C3-O4 -46°; Si2-C3-O4-H24 -69°; C1-Si2-C5-C6 65°; Si2-C5-C6-F7 -57°; C1-Si2-C10-C11 -173° | 2.23 |

## C[Si@](CO)(CC(F)(F)F)[C@@H]1CCCCC[C@H]2O[C@H]21

| conformer | shape | relative energy (kcal/mol) |
| --- | --- | --- |
| 1 | C1-Si2-C3-O4 170°; Si2-C3-O4-H24 -77°; C1-Si2-C5-C6 40°; Si2-C5-C6-F7 -68°; C1-Si2-C10-C11 50°; hydrogen bond O4-H···O17 1.99 Å | 0.00 |
| 2 | C1-Si2-C3-O4 -177°; Si2-C3-O4-H24 75°; C1-Si2-C5-C6 74°; Si2-C5-C6-F7 -174°; C1-Si2-C10-C11 -62° | 1.93 |
| 3 | C1-Si2-C3-O4 -56°; Si2-C3-O4-H24 -179°; C1-Si2-C5-C6 -46°; Si2-C5-C6-F7 -172°; C1-Si2-C10-C11 -43° | 2.17 |
| 4 | C1-Si2-C3-O4 -169°; Si2-C3-O4-H24 172°; C1-Si2-C5-C6 41°; Si2-C5-C6-F7 52°; C1-Si2-C10-C11 -177° | 2.98 |
| 5 | C1-Si2-C3-O4 -59°; Si2-C3-O4-H24 81°; C1-Si2-C5-C6 -173°; Si2-C5-C6-F7 -56°; C1-Si2-C10-C11 62° | 3.38 |

## C[Si@](CO)(CC(F)(F)F)Sc1nnsn1

| conformer | shape | relative energy (kcal/mol) |
| --- | --- | --- |
| 1 | C1-Si2-C3-O4 -61°; Si2-C3-O4-H21 -177°; C1-Si2-C5-C6 -166°; Si2-C5-C6-F7 -170°; C1-Si2-S10-C11 69° | 0.00 |
| 2 | C1-Si2-C3-O4 -64°; Si2-C3-O4-H21 -177°; C1-Si2-C5-C6 -39°; Si2-C5-C6-F7 -55°; C1-Si2-S10-C11 180° | 0.20 |
| 3 | C1-Si2-C3-O4 65°; Si2-C3-O4-H21 80°; C1-Si2-C5-C6 164°; Si2-C5-C6-F7 51°; C1-Si2-S10-C11 -164°; hydrogen bond O4-H···N12 2.17 Å | 0.48 |
| 4 | C1-Si2-C3-O4 52°; Si2-C3-O4-H21 177°; C1-Si2-C5-C6 159°; Si2-C5-C6-F7 -64°; C1-Si2-S10-C11 62° | 1.10 |
| 5 | C1-Si2-C3-O4 54°; Si2-C3-O4-H21 178°; C1-Si2-C5-C6 -31°; Si2-C5-C6-F7 -54°; C1-Si2-S10-C11 -177° | 1.36 |